Computed tautomeric equilibria (isolated molecules, 298.15 K, machine-learned potential, ±1.9 kJ/mol)

tautomer A: tautomer B | ΔH (A to B) (kJ/mol) | ΔG (A to B) (kJ/mol)
C=CC1CCC(O)=C(S)C1: C=CC1CCC(=O)C(S)C1 | -17 | -18
C=CC1CC=C(O)C(S)C1: C=CC1CCC(=O)C(S)C1 | -34 | -36
C=CC1CCC(O)C(=S)C1: C=CC1CCC(=O)C(S)C1 | -32 | -34
C=CC1C=C(S)C(O)CC1: C=CC1CCC(=O)C(S)C1 | -48 | -49
CC(C)C(N)=C(O)OCC#N: CC(C)C(N)C(=O)OCC#N | -99 | -101
CC(C)C(=N)C(O)OCC#N: CC(C)C(N)C(=O)OCC#N | -65 | -68
CC(C)=C(N)C(O)OCC#N: CC(C)C(N)C(=O)OCC#N | -82 | -81
OC(=Cc1ccco1)N=CC(F)F: O=C(Cc1ccco1)N=CC(F)F | -15 | -18
CB(C)CN=C(C)O: CB(C)CNC(C)=O | -61 | -64
C=C(O)NCB(C)C: CB(C)CNC(C)=O | -100 | -104